Relaxed molecules, calculated positions (Å). Atoms in the order of the SMILES, hydrogens last

# CC#CCOCC

Bonds of each atom but hydrogen, with their lengths:
C1: C2 1.460, H8 1.088, H9 1.088, H10 1.088
C2: C1 1.460, C3 1.207
C3: C2 1.207, C4 1.468
C4: C3 1.468, O5 1.412, H11 1.096, H12 1.087
O5: C4 1.412, C6 1.417
C6: O5 1.417, C7 1.508, H13 1.093, H14 1.096
C7: C6 1.508, H15 1.089, H16 1.088, H17 1.089

Triple bond: C2#C3

Angles: C1–C2–C3 180°, C2–C3–C4 180°, C3–C4–O5 113°, C4–O5–C6 113°, O5–C6–C7 108°

Positions:
C1 0.140 2.938 -1.786
C2 0.564 1.624 -1.312
C3 0.919 0.541 -0.915
C4 1.344 -0.776 -0.425
O5 0.784 -1.117 0.825
C6 -0.621 -1.292 0.761
C7 -1.102 -1.680 2.137
H8 0.111 2.964 -2.873
H9 -0.855 3.175 -1.415
H10 0.824 3.712 -1.443
H11 1.093 -1.538 -1.172
H12 2.422 -0.784 -0.283
H13 -1.095 -0.365 0.427
H14 -0.858 -2.073 0.029
H15 -0.854 -0.901 2.856
H16 -0.632 -2.607 2.458
H17 -2.182 -1.820 2.134

# O=C/C=C/C(O)O

Bonds of each atom but hydrogen, with their lengths:
O1: C2 1.210
C2: O1 1.210, C3 1.470, H8 1.104
C3: C2 1.470, C4 1.336, H9 1.080
C4: C3 1.336, C5 1.497, H10 1.085
C5: C4 1.497, O6 1.407, O7 1.398, H11 1.092
O6: C5 1.407, H12 0.962
O7: C5 1.398, H13 0.959

Double bonds: O1=C2, C3=C4

Angles: O1–C2–C3 124°, C2–C3–C4 120°, C3–C4–C5 125°, C4–C5–O6 111°, C4–C5–O7 109°, O6–C5–O7 112°

Positions:
O1 1.338 0.382 -3.206
C2 0.575 -0.106 -2.404
C3 0.646 0.131 -0.955
C4 -0.250 -0.441 -0.145
C5 -0.313 -0.252 1.339
O6 -1.581 0.214 1.732
O7 0.706 0.625 1.721
H8 -0.239 -0.777 -2.731
H9 1.430 0.773 -0.580
H10 -1.024 -1.080 -0.556
H11 -0.213 -1.216 1.843
H12 -1.742 1.038 1.262
H13 0.668 0.709 2.676